Calculated hydrogenation of the C=O bond with [H][H] by substituent (gas phase, 298.15 K, machine-learned potential, ±0.9 kcal/mol)

| substituent | molecule | product | reaction enthalpy (kcal/mol) |
| --- | --- | --- | --- |
| cyano | COCC(=O)c1cccc(C#N)c1 | COCC(O)c1cccc(C#N)c1 | -17.9 |
| carbamoyl | COCC(=O)c1cccc(C(N)=O)c1 | COCC(O)c1cccc(C(N)=O)c1 | -16.9 |
| phenyl | COCC(=O)c1cccc(-c2ccccc2)c1 | COCC(O)c1cccc(-c2ccccc2)c1 | -16.7 |
| amino | COCC(=O)c1cccc(N)c1 | COCC(O)c1cccc(N)c1 | -15.8 |
| dimethylamino | COCC(=O)c1cccc(N(C)C)c1 | COCC(O)c1cccc(N(C)C)c1 | -15.5 |